**Computed tautomers (isolated molecules, 298.15 K, ±0.6 kcal/mol)**

tautomer A	tautomer B	ΔH (A to B) (kcal/mol)	ΔG (A to B) (kcal/mol)
O=CCNc1cccc(C(=O)O)c1	O=C(O)c1cccc(NC=CO)c1	6.0	5.0
O=CCNc1cccc(C(=O)O)c1	O=C(O)c1cccc(N=CCO)c1	4.4	4.5
O=CCNc1cccc(C(F)(F)F)c1	OC=CNc1cccc(C(F)(F)F)c1	6.4	5.5
O=CCNc1cccc(C(F)(F)F)c1	OCC=Nc1cccc(C(F)(F)F)c1	5.0	5.1
O=[N+]([O-])CNc1cccc(Br)c1	[O-][N+](O)=CNc1cccc(Br)c1	10.0	9.2